**Conformers, calculated (gas phase, atoms numbered as in the SMILES, hydrogens last, machine-learned potential, ±0.4 kJ/mol)**

CO/N=C/C=C/B(O)O:

conformer: shape | energy above the lowest (kJ/mol)
- 1: C1-O2-N3-C4 -179°; N3-C4-C5-C6 -180°; C5-C6-B7-O8 -179°; C6-B7-O8-H16 0°; C6-B7-O9-H17 180° | 0.0
- 2: C1-O2-N3-C4 -179°; N3-C4-C5-C6 -179°; C5-C6-B7-O8 178°; C6-B7-O8-H16 180°; C6-B7-O9-H17 0° | 0.5
- 3: C1-O2-N3-C4 180°; N3-C4-C5-C6 180°; C5-C6-B7-O8 179°; C6-B7-O8-H16 180°; C6-B7-O9-H17 180° | 9.6

17
CO/N=C/C=C/B(O)O conformer 1, 0.0 kJ/mol
C -0.3685 -3.8072 1.3949
O -0.8060 -2.8258 0.4661
N -0.0807 -1.6635 0.6774
C -0.4532 -0.7445 -0.1363
C 0.1863 0.5520 -0.0760
C -0.1480 1.5717 -0.8879
B 0.5474 2.9611 -0.8076
O 0.2079 4.0143 -1.6127
O 1.5405 3.1483 0.1032
H -0.5489 -3.4760 2.4161
H 0.6905 -4.0184 1.2576
H -0.9569 -4.6938 1.1797
H -1.2401 -0.9346 -0.8624
H 0.9638 0.6764 0.6677
H -0.9361 1.3912 -1.6155
H -0.4946 3.8106 -2.2288
H 1.8965 4.0382 0.0645

17
CO/N=C/C=C/B(O)O conformer 2, 0.5 kJ/mol
C 2.8585 2.0934 -1.9240
O 2.2263 1.8353 -0.6781
N 1.2463 0.8760 -0.8736
C 0.6306 0.6219 0.2223
C -0.4338 -0.3595 0.2099
C -1.1491 -0.6934 1.2982
B -2.3014 -1.7423 1.3071
O -2.9113 -2.0022 2.4947
O -2.7388 -2.4161 0.2013
H 2.1403 2.4823 -2.6437
H 3.3171 1.1867 -2.3148
H 3.6204 2.8381 -1.7163
H 0.8963 1.1328 1.1442
H -0.6180 -0.8142 -0.7586
H -0.9031 -0.1954 2.2310
H -3.6058 -2.6582 2.4027
H -2.2744 -2.1852 -0.6023

17
CO/N=C/C=C/B(O)O conformer 3, 9.6 kJ/mol
C -2.1419 3.2924 1.2165
O -1.2993 2.7352 0.2189
N -0.9695 1.4409 0.5955
C -0.2092 0.8947 -0.2816
C 0.2483 -0.4621 -0.0709
C 1.0398 -1.1112 -0.9438
B 1.5250 -2.5671 -0.7119
O 2.3046 -3.1346 -1.6815
O 1.1498 -3.2013 0.4403
H -1.6352 3.3097 2.1799
H -3.0669 2.7237 1.2981
H -2.3544 4.3051 0.8870
H 0.0894 1.4413 -1.1732
H -0.0801 -0.9456 0.8413
H 1.3443 -0.5901 -1.8459
H 2.5870 -4.0325 -1.5066
H 1.4682 -4.0983 0.5380

CO/N=C\C=C/B(O)O:

- 1: C1-O2-N3-C4 180°; N3-C4-C5-C6 -179°; C5-C6-B7-O8 -178°; C6-B7-O8-H16 0°; C6-B7-O9-H17 180° | 0.0
- 2: C1-O2-N3-C4 -178°; N3-C4-C5-C6 -171°; C5-C6-B7-O8 -144°; C6-B7-O8-H16 -178°; C6-B7-O9-H17 4° | 4.1
- 3: C1-O2-N3-C4 -179°; N3-C4-C5-C6 -176°; C5-C6-B7-O8 48°; C6-B7-O8-H16 4°; C6-B7-O9-H17 4° | 11.8

17
CO/N=C\C=C/B(O)O conformer 1, 0.0 kJ/mol
C 3.4342 0.9694 -1.1623
O 2.1019 0.9512 -0.6731
N 1.6590 -0.3671 -0.6815
C 0.4542 -0.4829 -0.2455
C -0.3958 0.6045 0.2149
C -1.6528 0.4474 0.6782
B -2.4781 -0.8695 0.8311
O -3.7658 -0.8472 1.2929
O -1.9547 -2.0861 0.5145
H 3.4733 0.5936 -2.1833
H 4.0836 0.3700 -0.5266
H 3.7424 2.0104 -1.1351
H 0.0824 -1.4962 -0.2381
H 0.0395 1.5926 0.1692
H -2.1477 1.3672 0.9804
H -4.0849 0.0313 1.4975
H -2.5907 -2.7884 0.6666

17
CO/N=C\C=C/B(O)O conformer 2, 4.1 kJ/mol
C -1.0661 -1.0552 3.3488
O -0.4031 -0.4394 2.2534
N -0.8777 -1.0146 1.0832
C -0.2915 -0.5420 0.0406
C 0.7799 0.4439 0.0142
C 1.2390 1.0194 -1.1145
B 0.6931 0.8200 -2.5676
O 1.5939 0.8201 -3.5850
O -0.6295 0.6741 -2.8824
H -0.8488 -2.1214 3.3776
H -2.1413 -0.9006 3.2790
H -0.6746 -0.5700 4.2376
H -0.6467 -0.9830 -0.8825
H 1.2285 0.6753 0.9698
H 2.0901 1.6831 -1.0034
H 1.1676 0.7194 -4.4391
H -1.2130 0.7708 -2.1297

17
CO/N=C\C=C/B(O)O conformer 3, 11.8 kJ/mol
C -0.4434 3.4239 -1.1505
O 0.0244 2.2261 -0.5465
N -0.8795 1.2141 -0.8388
C -0.5440 0.0953 -0.3010
C 0.6156 -0.1514 0.5437
C 0.9463 -1.3743 1.0038
B 0.1939 -2.7222 0.7056
O -0.1727 -3.1120 -0.5454
O -0.1217 -3.5966 1.6993
H -0.4889 3.3134 -2.2324
H 0.2795 4.1884 -0.8822
H -1.4270 3.6868 -0.7658
H -1.2397 -0.7071 -0.5122
H 1.2009 0.7161 0.8129
H 1.8080 -1.4153 1.6648
H 0.1359 -2.5119 -1.2238
H 0.1123 -3.2733 2.5685

CO/N=C\C=C\B(O)O:

- 1: C1-O2-N3-C4 179°; N3-C4-C5-C6 -179°; C5-C6-B7-O8 3°; C6-B7-O8-H16 1°; C6-B7-O9-H17 180° | 0.0
- 2: C1-O2-N3-C4 -180°; N3-C4-C5-C6 -179°; C5-C6-B7-O8 1°; C6-B7-O8-H16 -180°; C6-B7-O9-H17 0° | 0.6
- 3: C1-O2-N3-C4 -179°; N3-C4-C5-C6 -180°; C5-C6-B7-O8 1°; C6-B7-O8-H16 -180°; C6-B7-O9-H17 -180° | 9.9
- 4: C1-O2-N3-C4 179°; N3-C4-C5-C6 2°; C5-C6-B7-O8 0°; C6-B7-O8-H16 180°; C6-B7-O9-H17 -180° | 22.2

17
CO/N=C\C=C\B(O)O conformer 1, 0.0 kJ/mol
C -0.5737 2.2658 -2.7916
O -0.3209 1.3865 -1.7050
N -1.2044 1.7048 -0.6797
C -1.0559 0.9355 0.3385
C -0.1079 -0.1558 0.4847
C -0.0494 -0.9115 1.5956
B 0.9440 -2.0971 1.8025
O 1.9047 -2.4597 0.9020
O 0.8423 -2.8121 2.9543
H 0.1265 1.9786 -3.5703
H -0.4028 3.2990 -2.4952
H -1.5963 2.1499 -3.1459
H -1.7296 1.1550 1.1571
H 0.5497 -0.3299 -0.3576
H -0.7459 -0.6814 2.3966
H 1.9294 -1.9087 0.1200
H 1.4902 -3.5187 2.9940

17
CO/N=C\C=C\B(O)O conformer 2, 0.6 kJ/mol
C 2.7275 -0.3807 2.4696
O 1.6788 -0.1957 1.5302
N 1.3678 -1.4316 0.9808
C 0.4256 -1.3484 0.1105
C -0.2836 -0.1526 -0.3103
C -1.2704 -0.1949 -1.2245
B -2.0382 1.0827 -1.6781
O -1.6915 2.2817 -1.1385
O -3.0506 1.0607 -2.5976
H 2.9321 0.6049 2.8767
H 2.4158 -1.0568 3.2637
H 3.6155 -0.7751 1.9786
H 0.1582 -2.2994 -0.3339
H 0.0052 0.7882 0.1361
H -1.5221 -1.1676 -1.6419
H -2.2277 2.9975 -1.4852
H -3.2424 0.1870 -2.9362

17
CO/N=C\C=C\B(O)O conformer 3, 9.9 kJ/mol
C -1.9323 1.1650 2.9553
O -1.1902 0.7351 1.8240
N -1.8132 -0.3936 1.3051
C -1.1934 -0.8563 0.2790
C 0.0140 -0.3319 -0.3354
C 0.5665 -0.9097 -1.4176
B 1.8548 -0.3655 -2.0956
O 2.4524 0.7399 -1.5582
O 2.3160 -1.0297 -3.1976
H -1.4162 2.0452 3.3272
H -2.9514 1.4204 2.6701
H -1.9487 0.3894 3.7193
H -1.6563 -1.7371 -0.1484
H 0.4611 0.5479 0.1051
H 0.0861 -1.7920 -1.8301
H 3.2386 1.0432 -2.0122
H 3.1121 -0.6703 -3.5901

17
CO/N=C\C=C\B(O)O conformer 4, 22.2 kJ/mol
C 0.8379 -0.6199 3.1580
O 0.5657 -0.5164 1.7666
N 0.9408 -1.7034 1.1662
C 0.7081 -1.7284 -0.0995
C 0.1202 -0.7429 -0.9990
C -0.3164 0.5045 -0.7321
B -0.9203 1.3953 -1.8551
O -0.9989 0.8877 -3.1238
O -1.3431 2.6482 -1.5082
H 0.5574 0.3391 3.5834
H 0.2441 -1.4160 3.6035
H 1.8960 -0.8116 3.3254
H 1.0115 -2.6700 -0.5398
H 0.0379 -1.0945 -2.0220
H -0.2448 0.8861 0.2743
H -1.3828 1.4738 -3.7759
H -1.7132 3.1683 -2.2220